Reaction energies (computed, isolated molecules, 298.15 K, from a machine-learned potential, ±0.7 kcal/mol)

{"reaction": "C=CCS(=O)(=O)NCC1CC1 + Cl (hydrogen chloride) → O=S(=O)(CCCCl)NCC1CC1", "type": "addition of hydrogen chloride to the C=C bond", "delta_h_kcal_per_mol": -14.3, "gibbs_energy_of_reaction_kcal_per_mol": -3.4, "log10_k": 2.5}
{"reaction": "C=CCS(=O)(=O)NCC1CC1 + Br (hydrogen bromide) → CC(Br)CS(=O)(=O)NCC1CC1", "type": "addition of hydrogen bromide to the C=C bond", "delta_h_kcal_per_mol": -17.2, "gibbs_energy_of_reaction_kcal_per_mol": -6.3, "log10_k": 4.6}
{"reaction": "C=CCS(=O)(=O)NCC1CC1 + ClCl (chlorine) → C=CCS(=O)(=O)NCC1(Cl)CC1 + Cl (hydrogen chloride)", "type": "chlorination of a saturated carbon", "delta_h_kcal_per_mol": -29.8, "gibbs_energy_of_reaction_kcal_per_mol": -28.9, "log10_k": 21.2}
{"reaction": "C=CCS(=O)(=O)NCC1CC1 + O (water) → CC(O)CS(=O)(=O)NCC1CC1", "type": "addition of water to the C=C bond", "delta_h_kcal_per_mol": -14.0, "gibbs_energy_of_reaction_kcal_per_mol": -2.4, "log10_k": 1.7}
{"reaction": "C=CCS(=O)(=O)NCC1CC1 + C (methane) → C=CCS(=O)(=O)NC + CC1CC1 (methylcyclopropane)", "type": "exchange of groups with methane", "delta_h_kcal_per_mol": 5.4, "gibbs_energy_of_reaction_kcal_per_mol": 2.9, "log10_k": -2.1}
{"reaction": "C=CCS(=O)(=O)NCC1CC1 + ClCl (chlorine) → C=CCS(=O)(=O)NCC1CC1Cl + Cl (hydrogen chloride)", "type": "chlorination of a saturated carbon", "delta_h_kcal_per_mol": -28.1, "gibbs_energy_of_reaction_kcal_per_mol": -27.4, "log10_k": 20.1}
{"reaction": "C=CCS(=O)(=O)NCC1CC1 + C=CC=C (1,3-butadiene) → O=S(=O)(CC1CC=CCC1)NCC1CC1", "type": "Diels-Alder reaction with 1,3-butadiene", "delta_h_kcal_per_mol": -38.7, "gibbs_energy_of_reaction_kcal_per_mol": -23.4, "log10_k": 17.1}
{"reaction": "C=CCS(=O)(=O)NCC1CC1 + Cl (hydrogen chloride) → CC(Cl)CS(=O)(=O)NCC1CC1", "type": "addition of hydrogen chloride to the C=C bond", "delta_h_kcal_per_mol": -16.0, "gibbs_energy_of_reaction_kcal_per_mol": -4.6, "log10_k": 3.4}
{"reaction": "OC(O)(CCl)c1ccncc1 + O[N+](=O)[O-] (nitric acid) → O=[N+]([O-])c1cc(C(O)(O)CCl)ccn1 + O (water)", "type": "nitration of the aromatic ring with nitric acid", "delta_h_kcal_per_mol": -28.1, "gibbs_energy_of_reaction_kcal_per_mol": -26.6, "log10_k": 19.5}
{"reaction": "OC(O)(CCl)c1ccncc1 + C (methane) → CCCl (chloroethane) + OC(O)c1ccncc1", "type": "exchange of groups with methane", "delta_h_kcal_per_mol": 7.3, "gibbs_energy_of_reaction_kcal_per_mol": 4.6, "log10_k": -3.4}
{"reaction": "OC(O)(CCl)c1ccncc1 → OC(=CCl)c1ccncc1 + O (water)", "type": "loss of water", "delta_h_kcal_per_mol": 13.2, "gibbs_energy_of_reaction_kcal_per_mol": 1.6, "log10_k": -1.2}
{"reaction": "OC(O)(CCl)c1ccncc1 + ClCl (chlorine) → OC(O)(c1ccncc1)C(Cl)Cl + Cl (hydrogen chloride)", "type": "chlorination of a saturated carbon", "delta_h_kcal_per_mol": -24.5, "gibbs_energy_of_reaction_kcal_per_mol": -23.8, "log10_k": 17.5}
{"reaction": "OC(O)(CCl)c1ccncc1 + ClCl (chlorine) → OC(O)(CCl)c1ccncc1Cl + Cl (hydrogen chloride)", "type": "chlorination of the aromatic ring", "delta_h_kcal_per_mol": -25.2, "gibbs_energy_of_reaction_kcal_per_mol": -24.3, "log10_k": 17.8}
{"reaction": "OC(O)(CCl)c1ccncc1 + ClCl (chlorine) → OC(O)(CCl)c1ccnc(Cl)c1 + Cl (hydrogen chloride)", "type": "chlorination of the aromatic ring", "delta_h_kcal_per_mol": -30.5, "gibbs_energy_of_reaction_kcal_per_mol": -29.9, "log10_k": 21.9}
{"reaction": "OC(O)(CCl)c1ccncc1 + C (methane) → Cc1ccncc1 + OC(O)CCl", "type": "exchange of groups with methane", "delta_h_kcal_per_mol": 5.7, "gibbs_energy_of_reaction_kcal_per_mol": 2.4, "log10_k": -1.8}
{"reaction": "OC(O)(CCl)c1ccncc1 + O (water) → OCC(O)(O)c1ccncc1 + Cl (hydrogen chloride)", "type": "exchange of chlorine for hydroxyl", "delta_h_kcal_per_mol": 2.6, "gibbs_energy_of_reaction_kcal_per_mol": 3.3, "log10_k": -2.4}